## Reaction energies (computed, gas phase, 298.15 K, ±0.6 kcal/mol)

reaction: type | reaction enthalpy (kcal/mol)
C=Cc1ncc(F)cn1 + bromine (BrBr) → Fc1cnc(C(Br)CBr)nc1: addition of bromine to the C=C bond | -26.1
CC(=O)CCC(=N)O + methane (C) → CCCC(C)=O + N=CO: exchange of groups with methane | 8.4